# Computed bond lengths and angles of CC(=O)O[C@H](CC(C)C)[N+](=O)[O-] (gas phase, atoms numbered as in the SMILES, hydrogens last)

bond	length (Å)
C1-C2	1.493
C2=O3	1.198
C2-O4	1.369
O4-C5	1.393
C5-C6	1.511
C6-C7	1.528
C7-C8	1.524
C7-C9	1.523
C5-N10	1.524
N10=O11	1.215
N10-O12	1.219

angle	value (degrees)
C1-C2-O3	127.1
C1-C2-O4	110.4
O3-C2-O4	122.5
C2-O4-C5	115.1
O4-C5-C6	109.2
O4-C5-N10	109.3
C6-C5-N10	108.3
C5-C6-C7	113.2
C6-C7-C8	112.0
C6-C7-C9	109.2
C8-C7-C9	110.6
C5-N10-O11	118.8
C5-N10-O12	114.9
O11-N10-O12	126.4